Calculated reaction enthalpies from bond strengths (isolated molecules, 298.15 K, bond dissociation enthalpies in kJ/mol, ±3 kJ/mol)

1-propynylnaphthalene, CC#Cc1cccc2ccccc12 + chlorine, ClCl → CC#Cc1c(Cl)ccc2ccccc12 + hydrogen chloride, Cl: ΔH -121 kJ/mol
  broken: C-H in 1-propynylnaphthalene, CC#Cc1cccc2ccccc12 476, Cl-Cl in chlorine, ClCl 242
  formed: C-Cl in CC#Cc1c(Cl)ccc2ccccc12 408, H-Cl in hydrogen chloride, Cl 431

1-acetoxynaphthalene, CC(=O)Oc1cccc2ccccc12 + hydrogen sulfide, S → 1-mercaptonaphthalene, Sc1cccc2ccccc12 + acetic acid, CC(=O)O: ΔH -26 kJ/mol
  broken: C-O in 1-acetoxynaphthalene, CC(=O)Oc1cccc2ccccc12 418, S-H in hydrogen sulfide, S 380
  formed: C-S in 1-mercaptonaphthalene, Sc1cccc2ccccc12 367, O-H in acetic acid, CC(=O)O 457

1-isopropylnaphthalene, CC(C)c1cccc2ccccc12 + hydrogen peroxide, OO → CC(C)(O)c1cccc2ccccc12 + water, O: ΔH -271 kJ/mol
  broken: C-H in 1-isopropylnaphthalene, CC(C)c1cccc2ccccc12 372, O-O in hydrogen peroxide, OO 210
  formed: C-O in CC(C)(O)c1cccc2ccccc12 357, H-O in water, O 496

1-ethylnaphthalene, CCc1cccc2ccccc12 + bromine, BrBr → bromoethane, CCBr + 1-bromonaphthalene, Brc1cccc2ccccc12: ΔH -21 kJ/mol
  broken: C-C in 1-ethylnaphthalene, CCc1cccc2ccccc12 427, Br-Br in bromine, BrBr 192
  formed: C-Br in bromoethane, CCBr 296, C-Br in 1-bromonaphthalene, Brc1cccc2ccccc12 344

1-methoxymethylnaphthalene, COCc1cccc2ccccc12 + ammonia, N → 1-aminomethylnaphthalene, NCc1cccc2ccccc12 + methanol, CO: ΔH 11 kJ/mol
  broken: C-O in 1-methoxymethylnaphthalene, COCc1cccc2ccccc12 301, N-H in ammonia, N 449
  formed: C-N in 1-aminomethylnaphthalene, NCc1cccc2ccccc12 301, O-H in methanol, CO 438

1-dimethylphosphinonaphthalene, CP(C)c1cccc2ccccc12 + chloromethane, CCl → methane, C + CP(C)c1cc(Cl)cc2ccccc12: ΔH -20 kJ/mol
  broken: H-C in 1-dimethylphosphinonaphthalene, CP(C)c1cccc2ccccc12 470, C-Cl in chloromethane, CCl 350
  formed: H-C in methane, C 438, C-Cl in CP(C)c1cc(Cl)cc2ccccc12 402

1-methylsulfinylnaphthalene, CS(=O)c1cccc2ccccc12 + chloromethane, CCl → dimethyl sulfoxide, CS(C)=O + 1-chloronaphthalene, Clc1cccc2ccccc12: ΔH -7 kJ/mol
  broken: S-C in 1-methylsulfinylnaphthalene, CS(=O)c1cccc2ccccc12 276, C-Cl in chloromethane, CCl 350
  formed: S-C in dimethyl sulfoxide, CS(C)=O 227, C-Cl in 1-chloronaphthalene, Clc1cccc2ccccc12 406